Bond strengths (computed, gas phase, 298.15 K, some bonds left out, ±2 kJ/mol)

**COc1coc(S(C)(=O)=O)n1**

| bond | radicals formed | bond dissociation enthalpy (kJ/mol) |
| --- | --- | --- |
| C-O | methyl radical, [CH3] + CS(=O)(=O)c1nc([O])co1 | 256 |
| C-S | COc1coc([S](=O)=O)n1 + methyl radical, [CH3] | 318 |
| C-S | COc1co[c]n1 + C[S](=O)=O | 337 |
| C-H | [CH2]Oc1coc(S(C)(=O)=O)n1 + hydrogen atom, [H] | 414 |
| C-H | [CH2]S(=O)(=O)c1nc(OC)co1 + hydrogen atom, [H] | 440 |
| C-O | methoxy radical, C[O] + CS(=O)(=O)c1n[c]co1 | 452 |
| C-H | COc1[c]oc(S(C)(=O)=O)n1 + hydrogen atom, [H] | 514 |

**C=CC=CC=CCF**

| bond | radicals formed | bond dissociation enthalpy (kJ/mol) |
| --- | --- | --- |
| C-H | C=CC=CC=C[CH]F + hydrogen atom, [H] | 322 |
| C-F | [CH2]C=CC=CC=C + fluorine atom, [F] | 373 |
| C-H | C=[C]C=CC=CCF + hydrogen atom, [H] | 402 |
| C-H | C=CC=C[C]=CCF + hydrogen atom, [H] | 407 |
| C-C | [CH]=CC=CC=C + [CH2]F | 431 |
| C-H | C=CC=[C]C=CCF + hydrogen atom, [H] | 434 |
| C-H | C=C[C]=CC=CCF + hydrogen atom, [H] | 434 |
| C-H | C=CC=CC=[C]CF + hydrogen atom, [H] | 464 |
| C-H | [CH]=CC=CC=CCF + hydrogen atom, [H] | 468 |
| C-C | vinyl radical, [CH]=C + [CH]=CC=CCF | 492 |
| C-C | [CH]=CC=C + [CH]=CCF | 497 |

**COC(O)(CCN)c1ccncc1**

| bond | radicals formed | bond dissociation enthalpy (kJ/mol) |
| --- | --- | --- |
| C-O | methoxy radical, C[O] + NCC[C](O)c1ccncc1 | 316 |
| C-C | CO[C](O)c1ccncc1 + [CH2]CN | 345 |
| C-O | methyl radical, [CH3] + NCCC([O])(O)c1ccncc1 | 355 |
| C-C | [CH2]C(O)(OC)c1ccncc1 + [CH2]N | 364 |
| C-N | [CH2]CC(O)(OC)c1ccncc1 + amino radical, [NH2] | 367 |
| C-O | CO[C](CCN)c1ccncc1 + hydroxyl radical, [OH] | 384 |
| C-H | COC(O)(C[CH]N)c1ccncc1 + hydrogen atom, [H] | 386 |
| C-H | [CH2]OC(O)(CCN)c1ccncc1 + hydrogen atom, [H] | 399 |
| C-C | CO[C](O)CCN + [c]1ccncc1 | 410 |
| N-H | COC(O)(CC[NH])c1ccncc1 + hydrogen atom, [H] | 414 |
| C-H | COC(O)([CH]CN)c1ccncc1 + hydrogen atom, [H] | 420 |
| C-H | COC(O)(CCN)c1c[c]ncc1 + hydrogen atom, [H] | 441 |
| O-H | COC([O])(CCN)c1ccncc1 + hydrogen atom, [H] | 458 |